Calculated electron affinities of radicals (isolated molecules, 298.15 K, machine-learned potential, ±3 kJ/mol):

| radical | anion | electron affinity (kJ/mol) |
| --- | --- | --- |
| CC(C)c1nccnc1C(=O)C1=NN=C[N]1 | CC(C)c1nccnc1C(=O)c1nnc[n-]1 | 407 |